Computed conformers (gas phase, atoms numbered as in the SMILES, hydrogens last, machine-learned potential, ±0.1 kcal/mol):

**COCS[C@H]1NC[C@H]2CCN[C@]21/C=N/O**

| conformer | shape | energy above the lowest (kcal/mol) |
| --- | --- | --- |
| 1 | C1-O2-C3-S4 -67°; O2-C3-S4-C5 101°; C3-S4-C5-N6 88°; N11-C12-C13-N14 8°; C13-N14-O15-H32 -179° | 0.00 |
| 2 | C1-O2-C3-S4 -175°; O2-C3-S4-C5 70°; C3-S4-C5-N6 84°; N11-C12-C13-N14 -107°; C13-N14-O15-H32 179° | 1.20 |
| 3 | C1-O2-C3-S4 71°; O2-C3-S4-C5 79°; C3-S4-C5-N6 -40°; N11-C12-C13-N14 9°; C13-N14-O15-H32 -179°; hydrogen bond N6-H···O2 2.20 Å | 1.39 |
| 4 | C1-O2-C3-S4 -69°; O2-C3-S4-C5 -58°; C3-S4-C5-N6 -174°; N11-C12-C13-N14 -140°; C13-N14-O15-H32 -179° | 1.80 |
| 5 | C1-O2-C3-S4 -176°; O2-C3-S4-C5 69°; C3-S4-C5-N6 65°; N11-C12-C13-N14 -144°; C13-N14-O15-H32 -177° | 2.28 |

**COCS[C@H]1NC[C@H]2CCN[C@]21/C=N\O**

| conformer | shape | energy above the lowest (kcal/mol) |
| --- | --- | --- |
| 1 | C1-O2-C3-S4 69°; O2-C3-S4-C5 66°; C3-S4-C5-N6 86°; N11-C12-C13-N14 -173°; C13-N14-O15-H32 -178° | 0.00 |
| 2 | C1-O2-C3-S4 -70°; O2-C3-S4-C5 -72°; C3-S4-C5-N6 67°; N11-C12-C13-N14 57°; C13-N14-O15-H32 179°; hydrogen bond N6-H···O2 2.23 Å; hydrogen bond N11-H···O15 2.21 Å | 0.30 |
| 3 | C1-O2-C3-S4 -174°; O2-C3-S4-C5 71°; C3-S4-C5-N6 149°; N11-C12-C13-N14 -20°; C13-N14-O15-H32 6°; hydrogen bond N11-H···O2 2.05 Å; hydrogen bond O15-H···N11 1.75 Å | 1.37 |
| 4 | C1-O2-C3-S4 -179°; O2-C3-S4-C5 -70°; C3-S4-C5-N6 73°; N11-C12-C13-N14 58°; C13-N14-O15-H32 179°; hydrogen bond N6-H···O2 2.20 Å; hydrogen bond N11-H···O15 2.23 Å | 2.08 |
| 5 | C1-O2-C3-S4 -178°; O2-C3-S4-C5 -69°; C3-S4-C5-N6 -12°; N11-C12-C13-N14 -172°; C13-N14-O15-H32 -180°; hydrogen bond N6-H···O2 2.29 Å | 3.13 |

**COCS[C@H]1NC[C@H]2CCN[C@@]21/C=N\O**

| conformer | shape | energy above the lowest (kcal/mol) |
| --- | --- | --- |
| 1 | C1-O2-C3-S4 71°; O2-C3-S4-C5 76°; C3-S4-C5-N6 -177°; N11-C12-C13-N14 10°; C13-N14-O15-H32 180°; hydrogen bond N11-H···O2 2.28 Å | 0.00 |
| 2 | C1-O2-C3-S4 -67°; O2-C3-S4-C5 -63°; C3-S4-C5-N6 77°; N11-C12-C13-N14 -45°; C13-N14-O15-H32 -176°; hydrogen bond N11-H···O15 2.08 Å | 1.17 |
| 3 | C1-O2-C3-S4 71°; O2-C3-S4-C5 76°; C3-S4-C5-N6 -179°; N11-C12-C13-N14 13°; C13-N14-O15-H32 180° | 1.41 |
| 4 | C1-O2-C3-S4 -71°; O2-C3-S4-C5 -72°; C3-S4-C5-N6 165°; N11-C12-C13-N14 -44°; C13-N14-O15-H32 -178°; hydrogen bond N11-H···O15 2.04 Å | 1.65 |
| 5 | C1-O2-C3-S4 -177°; O2-C3-S4-C5 70°; C3-S4-C5-N6 80°; N11-C12-C13-N14 -28°; C13-N14-O15-H32 7°; hydrogen bond O15-H···N11 1.76 Å | 4.52 |

**COCS[C@H]1NC[C@@H]2CCN[C@]21/C=N/O**

| conformer | shape | energy above the lowest (kcal/mol) |
| --- | --- | --- |
| 1 | C1-O2-C3-S4 -71°; O2-C3-S4-C5 -72°; C3-S4-C5-N6 64°; N11-C12-C13-N14 1°; C13-N14-O15-H32 -180°; hydrogen bond N6-H···O2 2.20 Å | 0.00 |
| 2 | C1-O2-C3-S4 -71°; O2-C3-S4-C5 -65°; C3-S4-C5-N6 165°; N11-C12-C13-N14 0°; C13-N14-O15-H32 -179° | 0.67 |
| 3 | C1-O2-C3-S4 179°; O2-C3-S4-C5 -71°; C3-S4-C5-N6 68°; N11-C12-C13-N14 1°; C13-N14-O15-H32 180°; hydrogen bond N6-H···O2 2.18 Å | 1.64 |
| 4 | C1-O2-C3-S4 -72°; O2-C3-S4-C5 -72°; C3-S4-C5-N6 69°; N11-C12-C13-N14 -113°; C13-N14-O15-H32 179° | 3.72 |

**COCSCS(=O)(=O)[C@H](O)c1nc(O)nnc1C(N)=O**

| conformer | shape | energy above the lowest (kcal/mol) |
| --- | --- | --- |
| 1 | C1-O2-C3-S4 62°; O2-C3-S4-C5 69°; C3-S4-C5-S6 -110°; S4-C5-S6-O7 43°; C5-S6-C9-O10 51°; hydrogen bond O10-H···O20 1.96 Å; hydrogen bond O14-H···O2 1.75 Å | 0.00 |
| 2 | C1-O2-C3-S4 70°; O2-C3-S4-C5 -101°; C3-S4-C5-S6 -70°; S4-C5-S6-O7 -165°; C5-S6-C9-O10 -69° | 0.02 |
| 3 | C1-O2-C3-S4 -167°; O2-C3-S4-C5 58°; C3-S4-C5-S6 101°; S4-C5-S6-O7 53°; C5-S6-C9-O10 -50°; hydrogen bond O10-H···O20 1.62 Å | 1.82 |
| 4 | C1-O2-C3-S4 156°; O2-C3-S4-C5 -55°; C3-S4-C5-S6 -81°; S4-C5-S6-O7 -78°; C5-S6-C9-O10 -47°; hydrogen bond O10-H···O20 1.62 Å | 2.51 |
| 5 | C1-O2-C3-S4 -153°; O2-C3-S4-C5 55°; C3-S4-C5-S6 80°; S4-C5-S6-O7 70°; C5-S6-C9-O10 -82° | 2.59 |

**COCSCS(=O)(=O)c1nn[nH]n1**

| conformer | shape | energy above the lowest (kcal/mol) |
| --- | --- | --- |
| 1 | C1-O2-C3-S4 72°; O2-C3-S4-C5 63°; C3-S4-C5-S6 82°; S4-C5-S6-O7 -56°; C5-S6-C9-N10 -131° | 0.00 |
| 2 | C1-O2-C3-S4 -65°; O2-C3-S4-C5 -72°; C3-S4-C5-S6 77°; S4-C5-S6-O7 162°; C5-S6-C9-N10 -33° | 0.08 |
| 3 | C1-O2-C3-S4 -68°; O2-C3-S4-C5 -83°; C3-S4-C5-S6 97°; S4-C5-S6-O7 178°; C5-S6-C9-N10 117° | 0.46 |
| 4 | C1-O2-C3-S4 69°; O2-C3-S4-C5 52°; C3-S4-C5-S6 57°; S4-C5-S6-O7 23°; C5-S6-C9-N10 -58° | 1.51 |
| 5 | C1-O2-C3-S4 -172°; O2-C3-S4-C5 70°; C3-S4-C5-S6 -113°; S4-C5-S6-O7 176°; C5-S6-C9-N10 77° | 2.64 |